Bond lengths and angles of CC(=O)O/C=C\B(O)O (calculated, gas phase, atoms numbered as in the SMILES, hydrogens last)

bond: length (Å)
C1-C2: 1.495
C2=O3: 1.196
C2-O4: 1.371
O4-C5: 1.388
C5=C6: 1.332
C6-B7: 1.559
B7-O8: 1.361
B7-O9: 1.364

angle: value (degrees)
C1-C2-O3: 126.6
C1-C2-O4: 110.1
O3-C2-O4: 123.3
C2-O4-C5: 117.4
O4-C5-C6: 120.0
C5-C6-B7: 126.1
C6-B7-O8: 117.5
C6-B7-O9: 123.7
O8-B7-O9: 118.8